**Enthalpies of homolysis (calculated, gas phase, 298.15 K, ±0.5 kcal/mol)**

O=C(NCBr)OCS:

bond: radicals formed | enthalpy of homolysis (kcal/mol)
C-Br: [CH2]NC(=O)OCS + bromine atom ([Br]) | 65.1
C-S: [CH2]OC(=O)NCBr + sulfanyl radical ([SH]) | 75.1
C-O: [O]C(=O)NCBr + [CH2]S | 85.2
S-H: O=C(NCBr)OC[S] + hydrogen atom ([H]) | 88.0
C-H: O=C(N[CH]Br)OCS + hydrogen atom ([H]) | 96.7
C-N: [NH]C(=O)OCS + [CH2]Br | 97.1
C-H: O=C(NCBr)O[CH]S + hydrogen atom ([H]) | 98.8
C-O: O=[C]NCBr + [O]CS | 100.8
C-N: O=[C]OCS + [NH]CBr | 102.9
N-H: O=C([N]CBr)OCS + hydrogen atom ([H]) | 110.1

O=C(NCCO)OCF:

C-C: [CH2]NC(=O)OCF + [CH2]O | 82.2
C-H: O=C(NC[CH]O)OCF + hydrogen atom ([H]) | 93.0
C-H: O=C(N[CH]CO)OCF + hydrogen atom ([H]) | 93.7
C-O: [O]C(=O)NCCO + [CH2]F | 94.7
C-O: O=[C]NCCO + [O]CF | 95.0
C-O: [CH2]CNC(=O)OCF + hydroxyl radical ([OH]) | 95.8
C-N: [NH]C(=O)OCF + [CH2]CO | 99.2
C-H: O=C(NCCO)O[CH]F + hydrogen atom ([H]) | 101.9
C-N: O=[C]OCF + [NH]CCO | 102.3
O-H: [O]CCNC(=O)OCF + hydrogen atom ([H]) | 105.6
N-H: O=C([N]CCO)OCF + hydrogen atom ([H]) | 108.7
C-F: [CH2]OC(=O)NCCO + fluorine atom ([F]) | 115.7

O=C(NCCO)OCS:

C-S: [CH2]OC(=O)NCCO + sulfanyl radical ([SH]) | 74.9
C-C: [CH2]NC(=O)OCS + [CH2]O | 82.1
C-O: [O]C(=O)NCCO + [CH2]S | 83.6
S-H: O=C(NCCO)OC[S] + hydrogen atom ([H]) | 87.8
C-H: O=C(N[CH]CO)OCS + hydrogen atom ([H]) | 93.5
C-H: O=C(NC[CH]O)OCS + hydrogen atom ([H]) | 95.1
C-O: [CH2]CNC(=O)OCS + hydroxyl radical ([OH]) | 95.9
C-H: O=C(NCCO)O[CH]S + hydrogen atom ([H]) | 97.1
C-N: [NH]C(=O)OCS + [CH2]CO | 98.6
C-O: O=[C]NCCO + [O]CS | 99.3
C-N: O=[C]OCS + [NH]CCO | 102.4
O-H: [O]CCNC(=O)OCS + hydrogen atom ([H]) | 105.6
N-H: O=C([N]CCO)OCS + hydrogen atom ([H]) | 108.1

O=C(NCCl)OCO:

C-Cl: [CH2]NC(=O)OCO + chlorine atom ([Cl]) | 78.8
C-O: [O]C(=O)NCCl + [CH2]O | 95.1
C-H: O=C(N[CH]Cl)OCO + hydrogen atom ([H]) | 95.9
C-N: [NH]C(=O)OCO + [CH2]Cl | 96.4
C-H: O=C(NCCl)O[CH]O + hydrogen atom ([H]) | 98.5
C-O: O=[C]NCCl + [O]CO | 100.7
C-O: [CH2]OC(=O)NCCl + hydroxyl radical ([OH]) | 101.5
C-N: O=[C]OCO + [NH]CCl | 103.1
O-H: [O]COC(=O)NCCl + hydrogen atom ([H]) | 107.6
N-H: O=C([N]CCl)OCO + hydrogen atom ([H]) | 111.2

O=C(NCCl)OCS:

C-S: [CH2]OC(=O)NCCl + sulfanyl radical ([SH]) | 75.0
C-Cl: [CH2]NC(=O)OCS + chlorine atom ([Cl]) | 78.9
C-O: [O]C(=O)NCCl + [CH2]S | 85.0
S-H: O=C(NCCl)OC[S] + hydrogen atom ([H]) | 88.0
C-H: O=C(N[CH]Cl)OCS + hydrogen atom ([H]) | 95.9
C-N: [NH]C(=O)OCS + [CH2]Cl | 96.0
C-H: O=C(NCCl)O[CH]S + hydrogen atom ([H]) | 97.6
C-O: O=[C]NCCl + [O]CS | 100.7
C-N: O=[C]OCS + [NH]CCl | 102.6
N-H: O=C([N]CCl)OCS + hydrogen atom ([H]) | 110.9

O=C(NCF)OCCl:

C-Cl: [CH2]OC(=O)NCF + chlorine atom ([Cl]) | 79.9
C-O: [O]C(=O)NCF + [CH2]Cl | 84.7
C-O: O=[C]NCF + [O]CCl | 94.5
C-H: O=C(NCF)O[CH]Cl + hydrogen atom ([H]) | 97.3
C-H: O=C(N[CH]F)OCCl + hydrogen atom ([H]) | 99.0
C-N: O=[C]OCCl + [NH]CF | 99.5
C-N: [NH]C(=O)OCCl + [CH2]F | 99.8
C-F: [CH2]NC(=O)OCCl + fluorine atom ([F]) | 108.5
N-H: O=C([N]CF)OCCl + hydrogen atom ([H]) | 110.7